# Computed enthalpies of isomers (gas phase, 298.15 K)

## C14H17NO2S (±1.2 kJ/mol)

isomer,enthalpy above the lowest of these (kJ/mol)
C#C[C@@H]1CCC[C@@H](NS(=O)(=O)c2ccccc2)C1,0.0
C#C[C@@H]1CCC[C@H](NS(=O)(=O)c2ccccc2)C1,1.4

## C11H16N2O3S (±1.1 kJ/mol)

isomer,enthalpy above the lowest of these (kJ/mol)
CO[C@@H]1C[C@@H](N(C)C)c2cc(/C=N\O)sc2O1,0.0
CO[C@@H]1C[C@@H](N(C)C)c2cc(/C=N/O)sc2O1,1.3
CO[C@@H]1C[C@H](N(C)C)c2cc(/C=N\O)sc2O1,6.2
CO[C@@H]1C[C@H](N(C)C)c2cc(/C=N/O)sc2O1,7.3

## C6H10O2S2Si (±2 kJ/mol)

isomer,enthalpy above the lowest of these (kJ/mol)
C[S@@](=O)CO[SiH2]c1cccs1,0.0
CS(=O)(=O)[SiH2]Cc1cccs1,53.4

## C10H16FN (±0.9 kJ/mol)

isomer,enthalpy above the lowest of these (kJ/mol)
C=C[C@@]12CCC[C@]1(F)CCNC2,0.0
C=C[C@@]12CCC[C@@]1(F)CCNC2,9.8